Bond dissociation enthalpy by substituent (computed, isolated molecules, 298.15 K, ±0.5 kcal/mol):

substituent	molecule	product	bond dissociation enthalpy (kcal/mol)
amino	CC(C)CC(C)(C)N	[CH2]C(C)(N)CC(C)C + [H]	101.8
mercapto	CC(C)CC(C)(C)S	[CH2]C(C)(S)CC(C)C + [H]	100.0
vinyl	C=CC(C)(C)CC(C)C	[CH2]C(C)(C=C)CC(C)C + [H]	102.0
methoxy	COC(C)(C)CC(C)C	[CH2]C(C)(CC(C)C)OC + [H]	102.2
H	CC(C)CC(C)C	[CH2]C(C)CC(C)C + [H]	101.8
trifluoromethyl	CC(C)CC(C)(C)C(F)(F)F	[CH2]C(C)(CC(C)C)C(F)(F)F + [H]	102.5
carbamoyl	CC(C)CC(C)(C)C(N)=O	[CH2]C(C)(CC(C)C)C(N)=O + [H]	101.1
ethynyl	C#CC(C)(C)CC(C)C	C#CC([CH2])(C)CC(C)C + [H]	102.6
carboxy	CC(C)CC(C)(C)C(=O)O	[CH2]C(C)(CC(C)C)C(=O)O + [H]	102.5
hydroxy	CC(C)CC(C)(C)O	[CH2]C(C)(O)CC(C)C + [H]	102.5
hydroxymethyl	CC(C)CC(C)(C)CO	[CH2]C(C)(CO)CC(C)C + [H]	100.2
formyl	CC(C)CC(C)(C)C=O	[CH2]C(C)(C=O)CC(C)C + [H]	101.4
benzyl	CC(C)CC(C)(C)Cc1ccccc1	[CH2]C(C)(Cc1ccccc1)CC(C)C + [H]	101.9
ethyl	CCC(C)(C)CC(C)C	[CH2]C(C)(CC)CC(C)C + [H]	100.9
cyano	CC(C)CC(C)(C)C#N	[CH2]C(C)(C#N)CC(C)C + [H]	103.6
nitro	CC(C)CC(C)(C)[N+](=O)[O-]	[CH2]C(C)(CC(C)C)[N+](=O)[O-] + [H]	103.2
cyclopropyl	CC(C)CC(C)(C)C1CC1	[CH2]C(C)(CC(C)C)C1CC1 + [H]	101.3
methylsulfonyl	CC(C)CC(C)(C)S(C)(=O)=O	[CH2]C(C)(CC(C)C)S(C)(=O)=O + [H]	99.4
aminomethyl	CC(C)CC(C)(C)CN	[CH2]C(C)(CN)CC(C)C + [H]	100.9
chloro	CC(C)CC(C)(C)Cl	[CH2]C(C)(Cl)CC(C)C + [H]	101.6

substituent	molecule	product	bond dissociation enthalpy (kcal/mol)
methoxy	COc1cccc(NCCl)c1	COc1[c]c(NCCl)ccc1 + [H]	112.7
chloro	ClCNc1cccc(Cl)c1	ClCNc1[c]c(Cl)ccc1 + [H]	114.6
formyl	O=Cc1cccc(NCCl)c1	O=Cc1[c]c(NCCl)ccc1 + [H]	114.0
cyano	N#Cc1cccc(NCCl)c1	N#Cc1[c]c(NCCl)ccc1 + [H]	114.7
dimethylamino	CN(C)c1cccc(NCCl)c1	CN(C)c1[c]c(NCCl)ccc1 + [H]	111.4
mercapto	Sc1cccc(NCCl)c1	Sc1[c]c(NCCl)ccc1 + [H]	112.9
bromo	ClCNc1cccc(Br)c1	ClCNc1[c]c(Br)ccc1 + [H]	114.1
benzyl	ClCNc1cccc(Cc2ccccc2)c1	ClCNc1[c]c(Cc2ccccc2)ccc1 + [H]	112.2
hydroxy	Oc1cccc(NCCl)c1	Oc1[c]c(NCCl)ccc1 + [H]	113.8
carbamoyl	NC(=O)c1cccc(NCCl)c1	NC(=O)c1[c]c(NCCl)ccc1 + [H]	111.3
ethyl	CCc1cccc(NCCl)c1	CCc1[c]c(NCCl)ccc1 + [H]	112.6
fluoro	Fc1cccc(NCCl)c1	Fc1[c]c(NCCl)ccc1 + [H]	115.6
cyclopropyl	ClCNc1cccc(C2CC2)c1	ClCNc1[c]c(C2CC2)ccc1 + [H]	112.2
methoxycarbonyl	COC(=O)c1cccc(NCCl)c1	COC(=O)c1[c]c(NCCl)ccc1 + [H]	113.9
methylthio	CSc1cccc(NCCl)c1	CSc1[c]c(NCCl)ccc1 + [H]	113.4
nitro	O=[N+]([O-])c1cccc(NCCl)c1	O=[N+]([O-])c1[c]c(NCCl)ccc1 + [H]	115.7
vinyl	C=Cc1cccc(NCCl)c1	C=Cc1[c]c(NCCl)ccc1 + [H]	112.4
amino	Nc1cccc(NCCl)c1	Nc1[c]c(NCCl)ccc1 + [H]	113.5
isopropyl	CC(C)c1cccc(NCCl)c1	CC(C)c1[c]c(NCCl)ccc1 + [H]	112.0
carboxy	O=C(O)c1cccc(NCCl)c1	O=C(O)c1[c]c(NCCl)ccc1 + [H]	114.1

substituent	molecule	product	bond dissociation enthalpy (kcal/mol)
2-hydroxyethyl	OCCBCC1CCC1	OCC[B]CC1CCC1 + [H]	103.4
cyclobutyl	B(CC1CCC1)C1CCC1	[B](CC1CCC1)C1CCC1 + [H]	103.7
fluoromethyl	FCBCC1CCC1	FC[B]CC1CCC1 + [H]	104.1
isopropyl	CC(C)BCC1CCC1	CC(C)[B]CC1CCC1 + [H]	103.5
propynyl	CC#CBCC1CCC1	CC#C[B]CC1CCC1 + [H]	100.9
4-cyanophenyl	N#Cc1ccc(BCC2CCC2)cc1	N#Cc1ccc([B]CC2CCC2)cc1 + [H]	104.2
4-chlorophenyl	Clc1ccc(BCC2CCC2)cc1	Clc1ccc([B]CC2CCC2)cc1 + [H]	105.1
H	BCC1CCC1	[BH]CC1CCC1 + [H]	104.4